## Computed reaction enthalpies from bond strengths (gas phase, 298.15 K, bond dissociation enthalpies in kJ/mol, ±3 kJ/mol)

OCCCc1cccc(Cc2ccccc2)c1 + ClCl (chlorine) → OCC(Cl)Cc1cccc(Cc2ccccc2)c1 + Cl (hydrogen chloride): ΔH -139.2 kJ/mol
  broken: C-H in OCCCc1cccc(Cc2ccccc2)c1 415.1, Cl-Cl in ClCl (chlorine) 242.0
  formed: C-Cl in OCC(Cl)Cc1cccc(Cc2ccccc2)c1 365.2, H-Cl in Cl (hydrogen chloride) 431.1

OCCc1cccc(-c2ccccc2)c1 + OO (hydrogen peroxide) → Oc1cccc(-c2ccccc2)c1 + OCCO (ethylene glycol): ΔH -221.2 kJ/mol
  broken: C-C in OCCc1cccc(-c2ccccc2)c1 435.9, O-O in OO (hydrogen peroxide) 209.5
  formed: C-O in Oc1cccc(-c2ccccc2)c1 466.1, C-O in OCCO (ethylene glycol) 400.5